Enthalpies of isomers, calculated (isolated molecules, 298.15 K):

C13H19NO2 (±1.1 kJ/mol):

| isomer | enthalpy above the lowest of these (kJ/mol) |
| --- | --- |
| CCC/N=C(\Cc1ccc(OC)cc1)OC | 0.0 |
| CCC/N=C(/Cc1ccc(OC)cc1)OC | 15.5 |

C11H18N4O3S2 (±1.3 kJ/mol):

| isomer | enthalpy above the lowest of these (kJ/mol) |
| --- | --- |
| CC(C)(C/C=N/O)[C@@H]1CSC[C@H]1S(=O)(=O)c1c[nH]nn1 | 0.0 |
| CC(C)(C/C=N\O)[C@@H]1CSC[C@H]1S(=O)(=O)c1c[nH]nn1 | 4.3 |
| CC(C)(C/C=N\O)[C@@H]1CSC[C@@H]1S(=O)(=O)c1c[nH]nn1 | 18.6 |
| CC(C)(C/C=N/O)[C@@H]1CSC[C@@H]1S(=O)(=O)c1c[nH]nn1 | 23.5 |

C14H24N4O2S (±1.3 kJ/mol):

| isomer | enthalpy above the lowest of these (kJ/mol) |
| --- | --- |
| C[C@@H](CCC[C@@]12CCCNC[C@@H]1OCC2)Oc1nnsn1 | 0.0 |
| C[C@@H](CCC[C@]12CCCNC[C@H]1OCC2)Oc1nnsn1 | 1.2 |
| C[C@@H](CCC[C@]12CCCNC[C@@H]1OCC2)Oc1nnsn1 | 4.3 |
| C[C@@H](CCC[C@@]12CCCNC[C@H]1OCC2)Oc1nnsn1 | 12.9 |

C5H7NO5 (±0.9 kJ/mol):

| isomer | enthalpy above the lowest of these (kJ/mol) |
| --- | --- |
| COC(=O)CO/C=C/[N+](=O)[O-] | 0.0 |
| COC(=O)CO/C=C\[N+](=O)[O-] | 15.6 |

C9H12N2S (±0.9 kJ/mol):

| isomer | enthalpy above the lowest of these (kJ/mol) |
| --- | --- |
| c1nc2c([nH]1)CC[C@@H]1CCS[C@H]21 | 0.0 |
| c1nc2c([nH]1)CC[C@@H]1CCS[C@@H]21 | 15.9 |

C9H12N6O4S2 (±4 kJ/mol):

| isomer | enthalpy above the lowest of these (kJ/mol) |
| --- | --- |
| O=S(=O)(Nc1cccnn1)[C@@](CO)(CCO)c1nnsn1 | 0.0 |
| CS[C@@H](CC(N)=O)NS(=O)(=O)c1nnc(NO)cc1C#N | 50.0 |
| CSc1cn[nH]c1N(C(=O)C/C=N/O)/C(S)=N/O/C=N\O | 316.0 |

C12H22BO3P (±1.1 kJ/mol):

| isomer | enthalpy above the lowest of these (kJ/mol) |
| --- | --- |
| CCO[C@@]1(C#CB(O)O)CCCC[C@H]1P(C)C | 0.0 |
| CCO[C@@]1(C#CB(O)O)CCCC[C@@H]1P(C)C | 18.1 |

C13H13F3O2 (±1.2 kJ/mol):

| isomer | enthalpy above the lowest of these (kJ/mol) |
| --- | --- |
| C=C[C@@H](OC)O/C=C\c1ccc(C(F)(F)F)cc1 | 0.0 |
| C=C[C@@H](OC)O/C=C/c1ccc(C(F)(F)F)cc1 | 3.5 |